Geometry (computed, isolated molecules, Å, at the energy minimum)

**CC(=O)OCCc1cccc(N(C)C)c1, C12H17NO2**

Rotational constants (GHz): 1.166, 0.268, 0.224

32
C12H17NO2
C -0.0857 3.1245 4.5945
C -0.2731 2.3565 3.3206
O -1.0822 1.4802 3.1473
O 0.5832 2.7815 2.3748
C 0.4871 2.1117 1.1062
C 1.2532 0.7991 1.1164
C 1.1392 0.1202 -0.2209
C 2.1327 0.2661 -1.1843
C 1.9767 -0.3537 -2.4181
C 0.8455 -1.1024 -2.7076
C -0.1814 -1.2405 -1.7575
N -1.3435 -1.9443 -2.0505
C -2.1758 -2.3544 -0.9384
C -1.3040 -2.8627 -3.1690
C -0.0003 -0.6272 -0.5079
H -0.7412 2.7227 5.3584
H -0.3152 4.1740 4.4207
H 0.9520 3.0622 4.9140
H 0.9156 2.8055 0.3875
H -0.5609 1.9416 0.8691
H 2.2986 0.9989 1.3527
H 0.8422 0.1626 1.8994
H 3.0231 0.8403 -0.9651
H 2.7507 -0.2641 -3.1679
H 0.7682 -1.5761 -3.6730
H -2.5517 -1.4875 -0.3992
H -1.6452 -2.9996 -0.2277
H -3.0330 -2.8962 -1.3280
H -1.1106 -2.3301 -4.0979
H -0.5403 -3.6412 -3.0518
H -2.2756 -3.3400 -3.2619
H -0.7483 -0.7275 0.2652

**O=C(/C=C/CCc1ccccc1)CF, C12H13FO**

Rotational constants (GHz): 0.929, 0.405, 0.346

27
C12H13FO
O 3.5384 -0.4977 0.3950
C 2.6128 -0.8598 1.0941
C 1.3110 -1.3165 0.5682
C 1.1014 -1.3681 -0.7515
C -0.1842 -1.7607 -1.3940
C -0.8358 -0.5717 -2.1250
C -1.2518 0.5156 -1.1733
C -0.4306 1.6160 -0.9325
C -0.7974 2.5897 -0.0092
C -1.9944 2.4739 0.6883
C -2.8220 1.3801 0.4560
C -2.4505 0.4100 -0.4674
C 2.8203 -0.8269 2.5965
F 1.7180 -1.2782 3.2964
H 0.5416 -1.5910 1.2754
H 1.9170 -1.0671 -1.4029
H 0.0027 -2.5552 -2.1202
H -0.8755 -2.1486 -0.6447
H -0.1342 -0.1735 -2.8602
H -1.7057 -0.9361 -2.6726
H 0.5043 1.7103 -1.4702
H -0.1488 3.4369 0.1640
H -2.2823 3.2300 1.4047
H -3.7571 1.2855 0.9899
H -3.0997 -0.4384 -0.6465
H 3.6730 -1.4568 2.8443
H 3.0294 0.1984 2.8976

**O=C(/C=C\CCc1ccccc1)CF, C12H13FO**

Rotational constants (GHz): 0.803, 0.693, 0.504

27
C12H13FO
O 0.7957 2.3907 0.2276
C 1.5098 1.4357 -0.0043
C 1.9720 0.4587 1.0056
C 1.2392 0.0576 2.0535
C -0.1659 0.4557 2.3737
C -1.1590 -0.6062 1.8588
C -1.1912 -0.6780 0.3557
C -0.5345 -1.6960 -0.3339
C -0.5461 -1.7413 -1.7253
C -1.2166 -0.7613 -2.4477
C -1.8683 0.2663 -1.7707
C -1.8520 0.3062 -0.3818
C 1.9250 1.2072 -1.4454
F 2.8913 0.2264 -1.5715
H 2.9299 -0.0049 0.8162
H 1.6681 -0.7124 2.6872
H -0.4021 1.4205 1.9350
H -0.2758 0.5399 3.4558
H -0.8948 -1.5840 2.2664
H -2.1526 -0.3582 2.2345
H -0.0105 -2.4621 0.2232
H -0.0323 -2.5404 -2.2410
H -1.2339 -0.7976 -3.5277
H -2.3893 1.0348 -2.3244
H -2.3539 1.1127 0.1374
H 2.3100 2.1366 -1.8599
H 1.0377 0.8936 -1.9970